# Calculated vibrations (gas phase, harmonic)

## CC(=O)CC(C)=[N+]=[N-], C5H8N2O

Frequencies (harmonic, cm-1): 38, 54, 95, 116, 134, 200, 275, 318, 388, 504, 513, 574, 630, 767, 804, 900, 1002, 1025, 1040, 1062, 1156, 1250, 1285, 1310, 1396, 1417, 1426, 1464, 1474, 1483, 1487, 1519, 1772, 2102, 3030, 3041, 3055, 3090, 3110, 3119, 3135, 3164
Zero-point energy: 79.7 kcal/mol
Entropy at 298.15 K (vibrations below 60 cm^-1 counted as 60): 403.6 J/(mol K)
Rotational constants (GHz): 3.160, 1.474, 1.148

## C=C[C@H](OC/C=C/S(C)(=O)=O)C(F)F, C8H12F2O3S

Frequencies (harmonic, cm-1): 19, 31, 55, 76, 90, 92, 127, 161, 206, 211, 229, 248, 298, 311, 320, 357, 407, 423, 468, 506, 515, 572, 581, 662, 694, 749, 800, 840, 956, 967, 969, 975, 978, 989, 1024, 1034, 1054, 1105, 1125, 1147, 1167, 1176, 1196, 1231, 1272, 1301, 1311, 1319, 1353, 1356, 1376, 1388, 1421, 1447, 1451, 1461, 1463, 1501, 1691, 1697, 2995, 3007, 3030, 3061, 3111, 3155, 3166, 3176, 3178, 3184, 3214, 3251
Zero-point energy: 125.1 kcal/mol
Entropy at 298.15 K (vibrations below 60 cm^-1 counted as 60): 526.5 J/(mol K)
Rotational constants (GHz): 1.227, 0.234, 0.220

## C[C@H](Cc1nc(CCO)cc2cnnnc12)/N=C\c1ccccc1, C18H19N5O

Frequencies (harmonic, cm-1): 20, 27, 44, 50, 54, 82, 90, 108, 135, 160, 170, 189, 206, 226, 243, 259, 266, 309, 341, 360, 408, 410, 432, 440, 454, 468, 481, 521, 529, 552, 555, 596, 607, 626, 676, 679, 711, 724, 752, 763, 777, 804, 827, 848, 864, 869, 874, 877, 917, 928, 931, 944, 962, 963, 969, 992, 1002, 1010, 1017, 1049, 1065, 1073, 1086, 1104, 1105, 1132, 1160, 1170, 1175, 1189, 1201, 1217, 1222, 1242, 1254, 1261, 1306, 1322, 1334, 1355, 1361, 1363, 1369, 1389, 1396, 1413, 1427, 1431, 1440, 1460, 1464, 1476, 1480, 1483, 1491, 1509, 1515, 1530, 1575, 1626, 1627, 1648, 1650, 1692, 2988, 3036, 3040, 3052, 3072, 3091, 3092, 3111, 3116, 3129, 3133, 3166, 3176, 3185, 3188, 3195, 3204, 3211, 3638
Zero-point energy: 218.4 kcal/mol
Entropy at 298.15 K (vibrations below 60 cm^-1 counted as 60): 624.8 J/(mol K)
Rotational constants (GHz): 0.425, 0.136, 0.108

## Fc1ccc([C@@H]2C=C[C@H](S)C=C2)cc1, C12H11FS

Frequencies (harmonic, cm-1): 8, 32, 78, 124, 187, 220, 255, 261, 263, 376, 414, 422, 427, 465, 539, 549, 566, 580, 644, 671, 731, 746, 755, 825, 828, 849, 877, 900, 928, 953, 961, 974, 994, 994, 1005, 1022, 1034, 1110, 1114, 1175, 1184, 1216, 1221, 1249, 1259, 1265, 1319, 1339, 1348, 1357, 1404, 1438, 1450, 1549, 1644, 1657, 1678, 1723, 2698, 3003, 3033, 3161, 3162, 3178, 3180, 3184, 3186, 3214, 3215
Zero-point energy: 122.0 kcal/mol
Entropy at 298.15 K (vibrations below 60 cm^-1 counted as 60): 458.9 J/(mol K)
Rotational constants (GHz): 1.403, 0.300, 0.272

## Fc1ccc([C@@H]2C=C[C@@H](S)C=C2)cc1, C12H11FS

Frequencies (harmonic, cm-1): 23, 31, 66, 111, 167, 228, 239, 278, 310, 395, 395, 423, 435, 452, 510, 547, 579, 618, 645, 647, 730, 748, 762, 825, 830, 850, 876, 901, 930, 954, 957, 976, 989, 1000, 1002, 1020, 1035, 1110, 1118, 1176, 1182, 1216, 1221, 1247, 1262, 1265, 1320, 1336, 1348, 1357, 1404, 1438, 1450, 1549, 1644, 1657, 1678, 1722, 2700, 3000, 3036, 3161, 3162, 3178, 3181, 3184, 3186, 3214, 3215
Zero-point energy: 122.1 kcal/mol
Entropy at 298.15 K (vibrations below 60 cm^-1 counted as 60): 460.0 J/(mol K)
Rotational constants (GHz): 2.263, 0.245, 0.241

## CC(=O)c1ccc([Si](C)(C)CS)c2cccnc12, C14H17NOSSi

Frequencies (harmonic, cm-1): 27, 32, 50, 78, 90, 108, 122, 128, 147, 161, 178, 182, 195, 196, 208, 214, 234, 255, 295, 317, 379, 404, 424, 468, 483, 526, 545, 600, 614, 626, 644, 656, 668, 682, 699, 708, 764, 774, 799, 808, 828, 832, 843, 863, 874, 923, 943, 968, 988, 993, 998, 1022, 1046, 1060, 1117, 1132, 1160, 1183, 1198, 1233, 1264, 1278, 1291, 1297, 1327, 1377, 1396, 1411, 1424, 1440, 1459, 1463, 1464, 1469, 1474, 1479, 1498, 1538, 1608, 1616, 1647, 1738, 2687, 3030, 3032, 3046, 3060, 3098, 3109, 3112, 3122, 3126, 3144, 3159, 3163, 3184, 3198, 3204, 3214
Zero-point energy: 172.0 kcal/mol
Entropy at 298.15 K (vibrations below 60 cm^-1 counted as 60): 600.6 J/(mol K)
Rotational constants (GHz): 0.538, 0.230, 0.204